## Calculated bond strengths (isolated molecules, 298.15 K, from a machine-learned potential, ±2 kJ/mol)

### C=Cc1cc(SC)n[nH]1

bond: radicals formed | bond dissociation enthalpy (kJ/mol)
C-C: [CH]=C + CSc1c[c][nH]n1 | 516.9
C-S: C=Cc1c[c]n[nH]1 + C[S] | 383.2
C-S: C=Cc1cc([S])n[nH]1 + [CH3] | 285.5
C-H: [CH]=Cc1cc(SC)n[nH]1 + [H] | 464.1
C-H: C=[C]c1cc(SC)n[nH]1 + [H] | 438.8
C-H: C=Cc1[c]c(SC)n[nH]1 + [H] | 507.1
C-H: [CH2]Sc1cc(C=C)[nH]n1 + [H] | 396.9
N-H: C=CC1=CC(SC)=N[N]1 + [H] | 391.1

### CC(=O)CNC(=O)NCC(C)C

C-C: [CH3] + CC(C)CNC(=O)NC[C]=O | 361.0
C-C: C[C]=O + [CH2]NC(=O)NCC(C)C | 330.2
C-N: [CH2]C(C)=O + CC(C)CNC([NH])=O | 358.6
C-N: CC(=O)C[NH] + CC(C)CN[C]=O | 396.3
C-N: CC(=O)CN[C]=O + CC(C)C[NH] | 395.1
C-N: CC(=O)CNC([NH])=O + [CH2]C(C)C | 383.9
C-C: [CH2]NC(=O)NCC(C)=O + C[CH]C | 343.4
C-C: C[CH]CNC(=O)NCC(C)=O + [CH3] | 373.3
C-H: [CH2]C(=O)CNC(=O)NCC(C)C + [H] | 401.8
C-H: CC(=O)[CH]NC(=O)NCC(C)C + [H] | 332.0
N-H: CC(=O)C[N]C(=O)NCC(C)C + [H] | 431.0
N-H: CC(=O)CNC(=O)[N]CC(C)C + [H] | 428.9
C-H: CC(=O)CNC(=O)N[CH]C(C)C + [H] | 394.6
C-H: C[C](C)CNC(=O)NCC(C)=O + [H] | 406.0
C-H: [CH2]C(C)CNC(=O)NCC(C)=O + [H] | 424.0